Deprotonation enthalpies, calculated (gas phase, 298.15 K, ±0.5 kcal/mol)

CC(C)(Cl)CO:

ion formed,atom,deprotonation enthalpy (kcal/mol)
CC(C)(Cl)C[O-],O,366.4

O=CNCN(c1nnn[nH]1)c1onc(C(F)(F)C=O)c1O:

ion formed,atom,deprotonation enthalpy (kcal/mol)
O=CNCN(c1nnn[n-]1)c1onc(C(F)(F)C=O)c1O,N,309.5

CCC=NCO:

ion formed,atom,deprotonation enthalpy (kcal/mol)
CCC=NC[O-],O,366.1

CC(=O)c1cccc(Br)c1:

ion formed,atom,deprotonation enthalpy (kcal/mol)
[CH2-]C(=O)c1cccc(Br)c1,C,357.4

N#Cc1ccc(C(=O)O)nn1:

ion formed,atom,deprotonation enthalpy (kcal/mol)
N#Cc1ccc(C(=O)[O-])nn1,O,328.6

C=Cc1cncc(C(C)=O)c1:

ion formed,atom,deprotonation enthalpy (kcal/mol)
C=Cc1cncc(C([CH2-])=O)c1,C,356.5

C#CCOC(=O)CC(=O)O:

ion formed,atom,deprotonation enthalpy (kcal/mol)
C#CCOC(=O)[CH-]C(=O)O,C,331.8
C#CCOC(=O)CC(=O)[O-],O,334.8
[C-]#CCOC(=O)CC(=O)O,C,361.5

N#CCCN(C=O)C[SiH3]:

ion formed,atom,deprotonation enthalpy (kcal/mol)
N#C[CH-]CN(C=O)C[SiH3],C,358.1

C=CCC1CCCC1=O:

ion formed,atom,deprotonation enthalpy (kcal/mol)
C=CC[C-]1CCCC1=O,C,362.8
C=CCC1CC[CH-]C1=O,C,363.7